Calculated bonds broken and formed (isolated molecules, 298.15 K, bond dissociation enthalpies in kcal/mol, machine-learned potential, ±0.6 kcal/mol)

CS(=O)(=O)c1ccc(C(=O)O)nn1 + ClCl (chlorine) → CS(=O)(=O)c1nnc(C(=O)O)cc1Cl + Cl (hydrogen chloride)
Broken: C-H in CS(=O)(=O)c1ccc(C(=O)O)nn1 115.3, Cl-Cl in ClCl (chlorine) 57.8
Formed: C-Cl in CS(=O)(=O)c1nnc(C(=O)O)cc1Cl 94.2, H-Cl in Cl (hydrogen chloride) 103.0
ΔH = 173.1 - 197.2 = -24.1 kcal/mol